Calculated bond dissociation enthalpy by substituent (gas phase, 298.15 K, ±2 kJ/mol):

substituent: molecule | product | bond dissociation enthalpy (kJ/mol)
- amino: CC(C)(C)CC(=O)CN | CC(C)(C)CC(=O)[CH]N + [H] | 317.8
- vinyl: C=CCC(=O)CC(C)(C)C | C=C[CH]C(=O)CC(C)(C)C + [H] | 340.3
- methoxy: COCC(=O)CC(C)(C)C | CO[CH]C(=O)CC(C)(C)C + [H] | 349.9
- phenyl: CC(C)(C)CC(=O)Cc1ccccc1 | CC(C)(C)CC(=O)[CH]c1ccccc1 + [H] | 351.7
- methylthio: CSCC(=O)CC(C)(C)C | CS[CH]C(=O)CC(C)(C)C + [H] | 353.5
- cyclopropyl: CC(C)(C)CC(=O)CC1CC1 | CC(C)(C)CC(=O)[CH]C1CC1 + [H] | 366.1
- fluoro: CC(C)(C)CC(=O)CF | CC(C)(C)CC(=O)[CH]F + [H] | 378.7
- carbamoyl: CC(C)(C)CC(=O)CC(N)=O | CC(C)(C)CC(=O)[CH]C(N)=O + [H] | 379.7
- methyl: CCC(=O)CC(C)(C)C | C[CH]C(=O)CC(C)(C)C + [H] | 380.1
- ethyl: CCCC(=O)CC(C)(C)C | CC[CH]C(=O)CC(C)(C)C + [H] | 382.6
- carboxy: CC(C)(C)CC(=O)CC(=O)O | CC(C)(C)CC(=O)[CH]C(=O)O + [H] | 382.8
- isopropyl: CC(C)CC(=O)CC(C)(C)C | CC(C)[CH]C(=O)CC(C)(C)C + [H] | 383.4
- tert-butyl: CC(C)(C)CC(=O)CC(C)(C)C | CC(C)(C)[CH]C(=O)CC(C)(C)C + [H] | 384.4
- acetoxy: CC(=O)OCC(=O)CC(C)(C)C | CC(=O)O[CH]C(=O)CC(C)(C)C + [H] | 384.5
- methoxycarbonyl: COC(=O)CC(=O)CC(C)(C)C | COC(=O)[CH]C(=O)CC(C)(C)C + [H] | 385.7
- aminomethyl: CC(C)(C)CC(=O)CCN | CC(C)(C)CC(=O)[CH]CN + [H] | 389.5
- hydroxymethyl: CC(C)(C)CC(=O)CCO | CC(C)(C)CC(=O)[CH]CO + [H] | 390.5
- nitro: CC(C)(C)CC(=O)C[N+](=O)[O-] | CC(C)(C)CC(=O)[CH][N+](=O)[O-] + [H] | 403.7
- trifluoromethyl: CC(C)(C)CC(=O)CC(F)(F)F | CC(C)(C)CC(=O)[CH]C(F)(F)F + [H] | 410.1
- methylsulfonyl: CC(C)(C)CC(=O)CS(C)(=O)=O | CC(C)(C)CC(=O)[CH]S(C)(=O)=O + [H] | 413.0